Geometry, calculated (isolated molecules, Å, at the energy minimum)

**C[Si](C)(C)[C@H](N)[C@@H]1C[C@H](C#N)Cc2ncncc21, C13H20N4Si**

Rotational constants (GHz): 0.437, 0.352, 0.240

38
C[Si](C)(C)[C@H](N)[C@@H]1C[C@H](C#N)Cc2ncncc21 C13H20N4Si
H 1.019 1.130 2.899
C -2.083 0.458 2.308
C -1.101 1.015 -0.583
H 1.073 -0.216 1.768
C -1.028 3.197 1.493
H -1.955 0.736 3.356
H -1.997 -0.627 2.248
H -0.758 -0.228 -2.286
H 1.146 1.962 -1.990
H -0.714 1.911 -1.077
H -2.799 1.016 -1.760
C 1.952 -1.125 -0.945
H -0.994 3.476 2.547
C -0.535 -3.958 -0.610
C 1.725 1.107 -1.661
H -1.989 3.514 1.087
N -0.969 -4.955 -0.213
H -3.016 0.289 -0.316
N 3.047 1.273 -1.661
H 1.689 1.363 1.286
C 3.756 0.215 -1.270
H -0.006 -2.704 -2.173
C -0.414 -0.203 -1.242
H 1.476 -2.621 0.492
H 2.114 -3.234 -1.020
H -0.242 3.751 0.977
C 0.902 0.858 1.847
H -1.903 -1.701 -0.801
C 0.006 -2.682 -1.080
H 4.831 0.336 -1.239
H -3.096 0.739 2.019
C -0.851 -1.513 -0.591
Si -0.808 1.359 1.275
N -2.554 1.060 -0.779
C 1.095 -0.074 -1.272
H -0.744 -1.450 0.495
C 1.442 -2.493 -0.593
N 3.283 -0.979 -0.933

**OCC[C@H]1COC[C@H](F)C1, C7H13FO2**

Rotational constants (GHz): 2.581, 0.763, 0.663

23
OCC[C@H]1COC[C@H](F)C1 C7H13FO2
H -2.174 0.428 -2.002
H -0.490 -1.913 0.114
H 1.203 1.125 1.745
H 0.442 -2.642 2.948
H 0.845 2.136 -0.448
O 0.088 -1.909 2.443
C 0.376 0.079 0.078
H -0.864 1.824 -0.146
H 1.976 -1.292 1.828
H 1.397 -0.580 3.343
H -0.577 2.152 -2.533
C 0.045 1.410 -0.596
C -1.179 0.105 -2.340
C 1.092 -0.904 2.344
H 1.322 -0.287 -0.330
C -0.704 -0.930 -0.291
O -0.805 -1.089 -1.698
C -0.205 1.232 -2.077
H -0.432 0.550 2.027
H -1.671 -0.597 0.116
C 0.530 0.278 1.582
F 1.006 0.936 -2.701
H -1.221 -0.110 -3.405

**CC(=O)N[C@H](C)O, C4H9NO2**

Rotational constants (GHz): 5.273, 1.713, 1.417

16
CC(=O)N[C@H](C)O C4H9NO2
H -1.067 -2.305 -1.987
N 0.178 -0.144 0.266
H 1.556 2.436 1.403
O -0.912 1.811 0.484
H 0.579 1.798 2.718
O -0.704 0.264 -1.888
H -0.395 -2.673 -0.390
H -1.006 1.123 -1.568
C -0.368 -1.974 -1.224
C -0.740 -0.586 -0.770
H 1.051 -0.626 0.383
H 1.827 0.777 1.979
H -1.739 -0.570 -0.332
C 1.075 1.538 1.786
C 0.030 1.096 0.797
H 0.632 -1.965 -1.657

**COC(=O)[C@H]1CCO[C@H]1O, C6H10O4**

Rotational constants (GHz): 2.816, 0.904, 0.799

20
COC(=O)[C@H]1CCO[C@H]1O C6H10O4
H 0.644 1.757 -0.970
C -0.244 1.768 -0.345
O 0.732 -1.399 1.331
C -1.175 -0.381 -0.645
O -2.111 0.520 -1.154
C 1.928 -2.113 1.661
C 0.942 -0.218 0.727
H -0.779 -1.250 -2.322
H 2.543 -1.528 2.341
H -0.164 2.600 0.350
H -2.262 2.520 -0.777
H -1.728 -1.217 -0.220
H 1.599 -3.031 2.134
H -1.318 2.112 -2.219
H -0.972 0.506 1.273
O 2.033 0.243 0.520
C -1.523 1.834 -1.187
C -0.370 0.426 0.368
H 2.496 -2.326 0.760
O -0.270 -0.823 -1.629

**NC(=O)CNc1ccccc1, C8H10N2O**

Rotational constants (GHz): 2.593, 0.638, 0.574

21
NC(=O)CNc1ccccc1 C8H10N2O
O -0.109 1.759 3.210
C 0.394 -0.227 -0.524
H -1.533 2.956 1.510
C -1.064 -2.398 -1.533
N 1.106 0.889 -0.065
N -0.705 2.517 1.154
C -0.521 -0.900 0.287
C -0.150 -1.726 -2.341
H 1.397 0.165 1.915
C 0.068 1.810 2.008
H -1.945 -2.487 0.419
H 1.277 -0.131 -2.480
H -1.625 -3.236 -1.920
C 1.249 1.095 1.361
H 2.120 1.724 1.534
C 0.570 -0.651 -1.846
C -1.241 -1.977 -0.223
H -0.563 2.409 0.166
H -0.682 -0.594 1.311
H 0.004 -2.041 -3.364
H 1.955 1.044 -0.582

**CC(C)[C@]1([C@H](C)B(O)O)CCCSC1, C10H21BO2S**

Rotational constants (GHz): 0.709, 0.516, 0.422

35
CC(C)[C@]1([C@H](C)B(O)O)CCCSC1 C10H21BO2S
C -0.877 -1.083 -0.875
B 2.199 1.342 0.039
H -1.909 -0.733 -0.958
C 1.426 0.038 -0.417
H -1.986 0.295 2.791
H -0.023 2.239 -0.301
C -2.401 1.678 1.216
H 0.588 -1.825 -2.310
C -0.393 -1.347 -2.300
O 2.430 1.564 1.371
H -0.372 1.467 -1.836
H 1.863 -2.108 -0.314
H 0.172 0.898 1.801
H -0.329 -0.435 -2.893
H 3.170 2.935 -0.625
H -3.444 1.828 1.491
H -1.545 -3.116 -0.683
H 1.557 0.010 -1.502
H -1.406 -2.305 0.866
C 2.163 -1.179 0.166
H -1.816 2.491 1.652
O 2.675 2.176 -0.939
S -2.334 1.813 -0.583
C -0.114 0.077 -0.167
H 3.239 -1.076 0.016
H -2.521 -0.457 1.296
H 0.037 -2.861 0.032
C -0.581 1.422 -0.767
H -1.089 -2.017 -2.804
C -0.419 0.102 1.342
C -0.941 -2.409 -0.112
H 1.997 -1.276 1.238
H 2.950 2.345 1.568
C -1.887 0.332 1.703
H -0.080 -0.826 1.801